Computed geometry (gas phase, Å, at the energy minimum):

C#CC/C=C/C(=C)c1ccc(Cl)cc1, C13H11Cl

25
C13H11Cl
H -2.8160 0.7738 -1.1927
H 3.4477 0.2581 -1.7205
H -2.2068 -1.4843 -2.3515
H 3.1649 1.8631 -1.0671
C -3.1794 0.7398 0.9180
Cl -3.5925 0.6862 3.5854
C -2.6992 0.3168 2.1487
H 1.4100 -0.7323 -2.3750
H -4.1011 1.2994 0.8625
C 3.0493 0.7964 -0.8602
H -0.6346 -1.4797 -3.3298
C -2.4551 0.4390 -0.2300
C -1.5114 -0.3964 2.2474
H -1.1571 -0.7210 3.2146
H 0.1266 -1.2433 1.1649
C 0.9033 -0.3092 -1.5131
C 3.8338 0.4693 0.3324
C -1.2596 -0.2771 -0.1610
H 1.1098 0.9122 0.1872
C -0.5220 -0.6286 -1.3994
C -1.1592 -1.2292 -2.4180
C 1.5941 0.4716 -0.6757
C 4.4506 0.1987 1.3317
C -0.7961 -0.6844 1.0929
H 4.9999 -0.0391 2.2081

Rotational constants (GHz): 0.893, 0.303, 0.239

C#CC/C=C\C(=C)c1ccc(Cl)cc1, C13H11Cl

25
C13H11Cl
C -3.7008 1.1393 -1.0218
C 0.0121 -0.4474 0.3672
C 3.8842 -0.9941 0.4065
C -2.6057 1.9776 -0.8748
H 5.1832 -2.6525 1.2430
C 2.1729 0.6797 0.9750
C 0.3898 -1.7092 0.1083
H -2.6929 3.0253 -1.1213
H 2.3976 -0.3215 -0.9039
C 0.8645 0.4651 1.1532
C -3.6141 -0.2112 -0.7069
Cl -5.2016 1.7858 -1.5931
C 4.5721 -1.8769 0.8540
H 2.6798 1.3536 1.6548
H -0.5504 2.1007 -0.2996
H -0.2238 -2.3681 -0.4900
C -2.4104 -0.7234 -0.2449
H -2.3497 -1.7681 0.0263
C 3.0263 0.0753 -0.1072
C -1.4074 1.4501 -0.4096
H 1.3186 -2.1016 0.4976
C -1.2853 0.0936 -0.0990
H 3.6602 0.8510 -0.5405
H 0.3629 1.0218 1.9374
H -4.4821 -0.8450 -0.8106

Rotational constants (GHz): 2.326, 0.219, 0.206

C#CC/C=C/C(=C)c1ccccc1, C13H12

25
C13H12
H -0.0211 3.3071 -2.9286
C -2.1926 -2.0461 3.5745
H -1.2461 -0.6544 0.3748
C 0.7139 0.7852 -0.7743
H 0.8130 0.9813 -2.9044
H 2.8009 -1.8774 -1.4368
H 0.4909 0.9041 1.3575
H -0.3471 3.2226 1.3394
H -2.5220 -1.7686 4.5444
C 2.4021 -0.8722 -1.4211
C -1.8222 -2.3695 2.4743
C 1.2599 -0.5944 -0.7706
C -0.6856 -1.5784 0.4437
H 1.0825 -2.6045 0.0136
C 0.3740 1.4284 0.4190
C 0.5655 1.4787 -1.9764
H -0.6136 4.4321 -0.8040
H -0.6985 -3.5835 1.1832
C -0.2411 3.4177 -0.7962
C 0.0916 2.7859 -1.9884
H 2.9549 -0.1016 -1.9386
H -2.2408 -3.0387 0.5448
C 0.5480 -1.6627 -0.0656
C -0.0954 2.7358 0.4078
C -1.3710 -2.7270 1.1280

Rotational constants (GHz): 1.245, 0.462, 0.364

C#CC/C=C\C(=C)c1ccccc1, C13H12

25
C13H12
C -0.2447 0.1386 1.4630
H -1.4998 -1.9712 0.3613
C -0.5418 -0.1150 0.0402
H -1.5676 -4.6965 3.2957
C 1.0043 1.7061 -0.6765
H -1.0499 2.3436 -3.8763
H 0.9004 -2.2265 0.9264
C -0.1373 0.9381 -0.9204
H 0.9976 3.6666 -3.4415
C 0.3064 -0.7211 2.3271
H 1.7703 -2.2630 2.4575
H 0.4345 -0.4038 3.3547
C -1.1664 -1.2351 -0.3566
C -0.1228 -3.1381 2.5074
H -1.7817 0.6300 -2.2661
C 0.7895 -2.1093 2.0041
C 0.6826 2.9076 -2.7397
H -0.4853 1.1327 1.8239
C -0.8736 1.1875 -2.0826
C -0.4655 2.1600 -2.9856
H 2.3059 3.2565 -1.3799
H -1.3567 -1.4295 -1.4029
C 1.4147 2.6789 -1.5810
C -0.8940 -3.9641 2.9266
H 1.5810 1.5271 0.2212

Rotational constants (GHz): 2.449, 0.363, 0.331